**Computed reaction enthalpies from bond strengths (isolated molecules, 298.15 K, bond dissociation enthalpies in kcal/mol, machine-learned potential, ±0.5 kcal/mol)**

O=CCSSCCc1ccccc1 + chlorine (ClCl) → chlorobenzene (Clc1ccccc1) + O=CCSSCCCl: ΔH -20.0 kcal/mol
  broken: C-C in O=CCSSCCc1ccccc1 102.8, Cl-Cl in chlorine (ClCl) 57.8
  formed: C-Cl in chlorobenzene (Clc1ccccc1) 96.9, C-Cl in O=CCSSCCCl 83.7

C=CCC[N+](=O)[O-] + ammonia (N) → C=CCN + nitromethane (C[N+](=O)[O-]): ΔH 11.3 kcal/mol
  broken: C-C in C=CCC[N+](=O)[O-] 76.1, N-H in ammonia (N) 107.2
  formed: C-N in C=CCN 71.0, C-H in nitromethane (C[N+](=O)[O-]) 101.0

CC(C)C[N+](=O)[O-] + hydrogen ([H][H]) → CCC[N+](=O)[O-] + methane (C): ΔH -10.9 kcal/mol
  broken: C-C in CC(C)C[N+](=O)[O-] 88.9, H-H in hydrogen ([H][H]) 104.1
  formed: C-H in CCC[N+](=O)[O-] 99.2, C-H in methane (C) 104.7